# Geometry, calculated (isolated molecules, Å, at the energy minimum)

49
C20H25NO2S
C 5.3865 1.6787 0.6782
H 5.2704 0.9691 1.4960
C 2.2104 0.7378 3.9181
H -4.0880 0.5203 -1.3906
C 1.2067 0.7106 -1.0360
H 2.6233 0.8950 4.9046
H 0.8001 0.5577 -2.0221
H 6.2832 2.2723 0.8596
H -4.0983 -5.0781 -1.3216
C -4.5989 -0.3894 -1.0721
C -3.7616 -1.0925 -0.0117
C 2.3035 1.1248 1.5131
N -0.4575 -0.7922 -0.1122
O -4.0176 -4.1303 -1.2103
C 4.3835 3.5694 -0.6121
O -1.5256 0.1704 -1.8831
C -3.3107 -3.5987 -2.3281
H 4.6117 3.0539 -1.5453
H 4.0569 3.1749 1.4422
C -3.2288 -2.0963 -2.1643
C -4.6183 -1.4175 -2.2007
H -5.3891 -2.1629 -2.0011
H -2.7448 0.8941 0.8068
H -5.5872 -0.1247 -0.7021
H -2.1947 -2.5742 -0.2871
C 1.1412 0.3165 1.3550
H 3.7023 1.9017 2.9706
C 1.0398 -0.0268 3.7595
C 2.9049 1.7499 0.3742
H 5.2332 4.2108 -0.3803
H -0.5984 -1.4624 0.6220
C 2.8162 1.3027 2.8249
C -2.5857 -1.7023 -0.8129
C -1.4796 -0.6819 -1.0129
H 2.7496 2.0128 -1.7322
H -2.3040 -4.0248 -2.3765
H 5.5354 1.1082 -0.2395
H -3.8315 -3.8379 -3.2599
C 0.5180 -0.2280 2.5072
H 3.5112 4.2011 -0.7745
H 0.5423 -0.4430 4.6239
H -2.6101 -1.7020 -2.9698
H -4.3323 -1.9310 0.3921
C 4.1599 2.5836 0.5293
S -3.3507 -0.1126 1.4518
H -0.4125 -0.7712 2.4159
C 0.6267 0.0935 0.0418
C 2.3295 1.5422 -0.8553
H -4.8203 -0.9713 -3.1724

Structure: CC(C)c1ccc(NC(=O)[C@@H]2[C@@H](CO)CC[C@@H]2S)c2ccccc12

42
C15H20F2N3PS
H 3.1514 -0.7751 -0.2952
C 1.1518 -0.1404 0.0764
H -3.6422 0.1510 -2.9084
F -5.7600 1.6682 -2.5411
H 2.4513 1.0799 3.4913
H -1.4879 1.4312 1.1458
H 5.1570 1.6683 0.9200
C 5.3814 0.6073 1.0208
C -3.4565 1.1874 -2.6247
H 0.0782 1.3521 2.9163
C -4.4053 0.1673 -0.1430
C 0.2674 0.4581 0.9738
C 2.4911 -0.3022 0.4204
H 4.5872 0.4153 2.9932
P -3.2025 1.3778 -0.8067
H -0.9162 0.9122 -1.3938
N -1.6913 -1.4541 -2.2236
H -4.4118 -0.7680 -0.7021
H 5.8201 -1.6742 2.4779
H 4.6478 -2.0654 1.2191
C -1.5823 0.4462 -0.6560
H -2.5445 1.5121 -3.1275
N -1.8399 -2.8168 -2.2839
C 2.0948 0.7322 2.5297
H 4.1398 -2.0239 2.9064
C 4.4419 -0.0631 2.0211
H -4.1666 -0.0368 0.9004
F -4.7370 1.9012 -4.4572
C 0.7559 0.8923 2.2077
S -1.8535 -2.2253 0.2027
C -4.5832 2.0519 -3.1167
H -2.0511 -4.4025 -0.9453
C 2.9907 0.1281 1.6467
N -1.1075 0.6073 0.7035
C -1.9354 -3.3417 -1.0986
C -1.6898 -1.0033 -1.0032
H 6.4182 0.5018 1.3407
H -4.4500 3.1133 -2.9112
H 5.2892 0.1492 0.0354
C 4.7825 -1.5454 2.1685
H -5.3958 0.6150 -0.1906
H 0.8126 -0.4885 -0.8890

Structure: CC(C)c1ccc(N[C@@H](c2nncs2)[P@](C)CC(F)F)cc1

40
C14H22N2O2
H 6.0527 2.1310 1.6753
N 1.8104 0.9953 0.8213
C -3.4480 -2.4094 -1.4248
H -5.1592 -1.2452 -2.0726
H 5.1005 2.0743 0.1719
H 3.3987 2.9379 1.6076
H -3.2878 0.1973 -2.2785
C -1.8306 -1.4564 0.2713
H -3.0971 -1.9181 -3.5057
H 3.9097 -1.2032 1.2903
C 3.9784 -0.1779 0.9382
H 3.7896 -0.1522 -0.1392
C 0.7757 1.7340 1.5461
H 1.9031 1.3409 -1.0399
H -1.9694 2.0281 -1.3346
C 5.1638 1.7197 1.2053
C -4.9440 -2.1016 -1.4321
C 2.9984 0.7754 1.6404
C -1.1095 0.8480 0.2398
O 5.2767 0.3030 1.2281
H 2.6294 0.3248 2.5615
H -5.5097 -2.9524 -1.8129
C -2.6444 -1.2705 -0.8416
H 1.1373 2.7189 1.8552
C -1.0670 -0.4242 0.8086
C -2.6729 0.0059 -1.4081
N -0.4125 1.9383 0.7747
H -3.2854 -3.2785 -0.7819
H -0.3108 2.6913 0.1141
H 4.0520 2.0932 3.0188
H -1.9092 -3.0292 -2.8271
H -0.4340 -0.6234 1.6604
C -2.9659 -2.7648 -2.8306
C -1.9234 1.0455 -0.8804
C 3.8668 2.0175 1.9492
H 0.5527 1.1532 2.4414
O 2.1994 1.8429 -0.2767
H -3.5321 -3.6053 -3.2334
H -1.7803 -2.4359 0.7308
H -5.3019 -1.8684 -0.4302

Structure: CC(C)c1ccc(NCN(O)[C@@H]2CCOC2)cc1

35
C12H17F3NOP
H -2.0381 1.1633 -0.7413
C 2.4938 1.7124 2.7970
H 2.8615 0.4786 0.1633
C 2.1013 0.2363 2.7848
H -1.6775 -1.4107 0.6045
C -0.1426 -0.8013 -0.7774
H -2.8368 -2.7250 -2.6653
C 3.3363 -0.6513 2.9330
C 1.1501 -0.2737 -0.8697
H -2.9432 -0.0875 -3.1966
H -1.7696 -3.2870 -1.3791
H 2.9966 1.9640 3.7305
C -1.4456 1.3992 -3.2749
O -3.8125 1.5450 -1.4822
C -2.2650 -2.4100 -1.7931
H 1.4461 0.0522 3.6399
H -2.9423 -1.9865 -1.0539
C -2.1394 0.2580 -2.5443
H 3.0629 -1.7054 2.9584
F -0.4286 1.8901 -2.5470
C 0.0420 -0.6653 1.6330
H 3.8725 -0.4108 3.8510
H 4.0192 -0.5013 2.0960
F -2.2642 2.4185 -3.5337
N -2.7208 0.6297 -1.2706
C 1.3216 -0.1212 1.5415
H -0.3959 -0.8267 2.6102
H -4.5292 1.1126 -1.0128
H 1.5944 -0.1283 -1.8460
C -0.6838 -1.0007 0.4942
C 1.8658 0.0676 0.2692
F -0.9428 0.9916 -4.4446
P -0.9853 -1.2193 -2.3444
H 1.6206 2.3547 2.6914
H 3.1783 1.9382 1.9788

Structure: CC(C)c1ccc([P@@](C)[C@@H](NO)C(F)(F)F)cc1

34
C12H20NP
C -0.5288 1.0646 0.4543
C -2.4153 -0.3323 -0.5589
N -2.9336 0.4489 -1.6817
H 3.0419 -2.7537 -2.7943
C 2.2730 -2.0586 -2.4567
C 1.3562 -0.8384 -0.4613
H -0.3667 -1.9068 -1.1737
C -2.1849 1.5622 2.6687
C -0.9574 -0.0916 -0.2291
H 2.4033 -1.1153 -2.9854
H -2.9032 1.4323 -1.4405
H -2.8458 2.2467 3.2006
C -0.7595 3.6889 1.5643
H 1.2016 2.1246 1.1677
H 2.8235 0.4828 0.3701
H -1.4302 4.4423 1.9765
H -2.3299 0.3274 -2.4851
C 0.8389 1.2454 0.6542
C 2.3577 -1.8604 -0.9446
P -1.7880 2.2733 1.0171
H 1.1977 -3.6126 -0.4134
C 2.1840 -3.1915 -0.2151
H -0.2429 4.1285 0.7125
H 2.2847 -3.0652 0.8620
H -2.5487 -1.3893 -0.7913
H 2.9301 -3.9125 -0.5500
H 1.3039 -2.4717 -2.7387
H -1.2817 1.3997 3.2573
C -0.0145 -1.0186 -0.6607
H 3.3510 -1.4708 -0.7085
H -0.0316 3.4193 2.3299
H -3.0478 -0.1222 0.3035
H -2.7047 0.6130 2.5494
C 1.7676 0.3117 0.2009

Structure: CC(C)c1ccc(P(C)C)c(CN)c1

27
C10H11FN2O2S
C -0.3527 1.0580 -0.4565
H -0.6967 3.0933 -0.0377
H -2.9201 1.5326 -1.4318
C -0.6031 2.8729 -2.1623
C -2.5451 2.2396 -0.6909
H -1.0607 3.8401 -2.3660
H 0.6573 1.8090 1.2897
H -2.8540 1.8917 0.2936
C -1.0255 2.3667 -0.7843
N 2.5915 -4.7902 3.5851
C 0.0877 -1.2697 -0.8771
C 0.4882 0.9489 0.6536
H 0.4783 2.9819 -2.2302
N 1.1223 -0.1700 1.0023
H 1.7241 -1.8061 2.9143
O 3.2155 -2.4352 0.6777
H -0.9229 2.1819 -2.9431
F 0.0297 -2.8539 2.6114
C 2.0562 -3.8906 3.0964
C 1.3833 -2.7469 2.4847
C 0.9128 -1.2324 0.2348
S 1.8119 -2.6847 0.7136
O 1.2285 -3.8054 0.0508
H -1.1976 -0.0600 -2.0920
C -0.5476 -0.0857 -1.2279
H -0.0439 -2.1886 -1.4278
H -3.0174 3.2027 -0.8804

Structure: CC(C)c1ccc(S(=O)(=O)[C@@H](F)C#N)nc1